## Proton affinities, calculated (isolated molecules, 298.15 K, machine-learned potential, ±2 kJ/mol)

### C=CSC(C=C)CO

ion formed	atom	proton affinity (kJ/mol)
C=C[SH+]C(C=C)CO	S	852.3
C=CSC(C=C)C[OH2+]	O	814.2

### NC(=O)C1CC(=O)N([N+](=O)[O-])C1

ion formed	atom	proton affinity (kJ/mol)
NC(=O)C1CC(=[OH+])N([N+](=O)[O-])C1	O	858.7
NC(=[OH+])C1CC(=O)N([N+](=O)[O-])C1	O	834.2

### Oc1c[nH]c(C2CC2)n1

ion formed	atom	proton affinity (kJ/mol)
Oc1c[nH]c(C2CC2)[nH+]1	N	954.3
[OH2+]c1c[nH]c(C2CC2)n1	O	762.7